## Calculated geometry (gas phase, Å, at the energy minimum)

### Fc1cccc(/C=C/NC[C@H]2CC[C@H]3C[C@H]3[C@H]3CC[C@@H]23)c1, C19H24FN

Rotational constants (GHz): 0.590, 0.128, 0.121

45
Fc1cccc(/C=C/NC[C@H]2CC[C@H]3C[C@H]3[C@H]3CC[C@@H]23)c1
H -3.751 -2.308 0.184
C -2.490 -2.975 -1.534
H -2.534 1.124 1.496
H -3.396 -3.007 -2.135
H -1.308 2.989 1.157
C 0.209 -2.235 0.920
H 1.133 1.166 1.522
H 1.084 -3.030 -3.669
C -0.625 -1.004 0.545
H 0.159 -0.927 -2.785
C -1.617 -1.720 -1.810
C 1.416 3.247 1.013
H 1.279 -3.910 0.094
H -0.280 -2.771 1.741
C 0.489 -3.222 -0.214
C 0.875 -2.542 -1.500
C -1.047 -0.317 1.851
H 0.019 -0.310 -0.002
H -0.175 4.642 0.492
C -0.756 2.081 1.360
C -1.847 -1.253 -0.334
C 0.887 4.482 0.614
H -1.818 -0.917 2.338
C 3.116 5.441 0.465
H -0.392 -3.839 -0.385
H 3.236 2.193 1.430
H -0.197 -0.283 2.537
C 0.421 -3.099 -2.820
C 3.642 4.216 0.856
H 4.713 4.102 0.954
C -2.713 -2.514 -0.071
C -0.188 -1.826 -2.291
N -1.559 1.025 1.705
H -2.135 -1.057 -2.503
H -2.309 -3.191 0.680
F 1.203 6.709 -0.029
C 2.808 3.138 1.124
H -2.448 -0.341 -0.318
H 1.157 -1.871 1.326
H -0.184 -3.994 -2.792
H -1.990 -3.935 -1.639
H 1.848 -2.065 -1.492
C 0.591 2.079 1.311
C 1.739 5.534 0.355
H 3.737 6.296 0.249

### Fc1cccc(CSc2ncc3c(n2)SCSCC3)c1, C14H13FN2S3

Rotational constants (GHz): 0.371, 0.215, 0.158

33
Fc1cccc(CSc2ncc3c(n2)SCSCC3)c1
H -0.122 -3.266 3.774
S 2.826 0.665 1.829
C -0.276 2.403 -0.826
C -0.574 -3.372 1.683
H -0.294 3.936 0.681
H -1.849 -0.380 -1.303
C 1.001 -2.243 0.221
C 0.382 1.214 -1.148
C 1.751 -1.845 1.325
C 0.145 2.995 0.366
N 1.070 2.485 1.172
C 2.984 -1.005 1.135
H -1.475 -3.958 1.791
N 1.351 0.706 -0.384
S -2.946 1.091 -2.867
H -2.916 2.005 -0.648
C 1.338 -2.220 2.604
H -1.434 4.089 -1.319
S 0.038 0.286 -2.616
C 1.628 1.348 0.746
C -1.319 3.064 -1.677
H 3.829 -1.427 1.680
C -1.714 -0.107 -2.349
H -1.892 -0.995 -2.953
F -0.877 -3.348 -0.646
H 1.911 -1.902 3.465
C -2.696 2.391 -1.645
C -0.144 -2.991 0.427
H 3.249 -0.926 0.085
C 0.189 -2.980 2.780
H -3.466 3.122 -1.892
H -0.974 3.114 -2.711
H 1.279 -1.951 -0.781

### Fc1cccc(/N=C/[C@]2(Br)COCS2)n1, C9H8BrFN2OS

Rotational constants (GHz): 0.770, 0.195, 0.187

23
Fc1cccc(/N=C/[C@]2(Br)COCS2)n1
H -0.820 0.574 1.477
C 0.751 -2.539 2.341
H 0.272 1.629 -1.882
H 0.925 4.005 -1.438
F 0.772 -2.516 3.673
H 1.435 -4.558 -0.244
H 0.684 -2.464 -1.419
Br -3.108 1.808 -0.110
N -0.105 -0.288 -0.275
H -0.481 5.106 -1.259
C 0.714 -2.534 -0.343
C 1.155 -3.705 1.700
C 1.130 -3.686 0.317
C -1.136 1.870 -0.294
H 1.470 -4.562 2.273
C -0.657 0.639 0.402
H -1.417 1.376 -2.401
C -0.144 4.075 -1.230
C -0.762 1.969 -1.772
C 0.325 -1.441 0.418
S -0.455 3.362 0.445
N 0.348 -1.444 1.758
O -0.895 3.324 -2.135

### Fc1cccc(/N=C/[C@H]2O[C@H]3CC[C@@H]23)c1, C12H12FNO

Rotational constants (GHz): 1.402, 0.274, 0.241

27
Fc1cccc(/N=C/[C@H]2O[C@H]3CC[C@@H]23)c1
H -2.475 -0.967 3.974
F 3.804 -1.956 -1.122
C -1.864 0.810 0.488
H -0.601 -0.856 -0.235
H 1.751 -0.881 -0.013
H 0.810 1.612 -3.375
C -2.169 -0.910 2.931
H 4.197 -1.052 -3.506
H -1.576 2.041 2.347
O -2.935 -0.133 0.714
H -0.428 0.262 3.659
C -0.867 -0.084 2.728
C 1.435 0.854 -2.925
C -0.738 0.228 -0.297
C 1.126 0.407 -1.641
H -0.084 -0.559 2.140
H -2.197 -1.903 2.489
C 3.020 -1.045 -1.724
C -1.673 1.019 1.999
H 2.748 0.662 -4.604
H -2.225 1.709 -0.013
H -3.919 0.481 2.478
C -2.945 0.143 2.133
C 3.334 -0.639 -3.006
C 2.521 0.321 -3.604
N 0.015 0.983 -0.990
C 1.936 -0.548 -1.024

### Fc1cccc(/N=C/c2cccc3c2CCS3)c1, C15H12FNS

Rotational constants (GHz): 0.909, 0.163, 0.146

30
Fc1cccc(/N=C/c2cccc3c2CCS3)c1
C 0.445 -0.720 -1.990
H -1.517 1.173 0.137
C 0.759 1.556 4.206
H 2.368 -0.751 -1.080
H -0.700 1.726 5.801
C -0.514 0.177 -1.506
H 1.968 1.229 2.452
C 0.986 1.157 2.897
C 1.941 -2.632 -2.073
C -0.403 -0.401 -4.253
N 0.211 0.256 0.804
H 1.575 1.952 4.794
C -1.522 0.921 4.001
H 1.197 -1.737 -0.230
H 1.282 -3.481 -1.895
C 1.525 -1.434 -1.221
H -2.159 0.098 2.134
C -1.359 0.482 -3.763
C -1.417 0.760 -2.405
F -2.744 0.781 4.542
C -1.337 0.527 2.689
H 2.970 -2.936 -1.904
H -0.355 -0.632 -5.308
S 1.754 -2.121 -3.809
H -2.167 1.441 -2.025
C 0.482 -0.994 -3.360
C -0.066 0.658 2.126
C -0.504 1.440 4.779
C -0.638 0.563 -0.100
H -2.062 0.945 -4.440

### Fc1cccc(Oc2cccc(C#Cc3conn3)c2)c1, C16H9FN2O2

Rotational constants (GHz): 1.006, 0.088, 0.085

30
Fc1cccc(Oc2cccc(C#Cc3conn3)c2)c1
H -0.075 1.230 -1.050
N 3.691 -0.166 -6.706
H 3.017 -1.729 -0.677
C 0.481 0.519 -0.458
H -1.826 2.507 3.339
C 1.516 -0.234 -1.023
C -3.716 -0.249 3.991
H -4.484 -0.572 4.676
C 1.920 0.898 -5.931
C 2.143 0.050 -3.568
C 0.172 0.355 0.882
C 2.498 0.186 -4.928
C 1.848 -0.074 -2.401
C -2.225 -0.644 2.122
N 3.595 -0.448 -5.494
H 2.443 -1.998 1.718
C 1.893 -1.297 1.106
O -0.799 1.181 1.400
H -3.603 -2.084 2.896
O 2.610 0.721 -7.049
C -2.212 1.504 3.240
C -3.200 1.031 4.083
C 0.872 -0.546 1.677
H 1.057 1.537 -5.967
C -3.213 -1.081 2.997
C 2.221 -1.149 -0.235
C -1.730 0.649 2.258
H -1.847 -1.294 1.347
H 0.621 -0.653 2.722
F -3.669 1.852 5.035